## Enthalpies of homolysis (computed, gas phase, 298.15 K, some bonds left out, machine-learned potential, ±0.6 kcal/mol)

### CC(C)(C)COCC(N)=O

bond,radicals formed,enthalpy of homolysis (kcal/mol)
N-H,CC(C)(C)COCC([NH])=O + [H],115.2
C-H,[CH2]C(C)(C)COCC(N)=O + [H],102.6
C-N,CC(C)(C)COC[C]=O + [NH2],100.8
C-H,CC(C)(C)[CH]OCC(N)=O + [H],96.7
C-H,CC(C)(C)CO[CH]C(N)=O + [H],88.9
C-C,[CH3] + C[C](C)COCC(N)=O,88.4
C-O,[CH2]C(C)(C)C + NC(=O)C[O],87.1
C-C,C[C](C)C + [CH2]OCC(N)=O,85.6
C-C,[CH2]OCC(C)(C)C + N[C]=O,84.8
C-O,CC(C)(C)C[O] + [CH2]C(N)=O,82.6

### OCC(Br)c1ccc(C(F)(F)F)cc1

bond,radicals formed,enthalpy of homolysis (kcal/mol)
C-F,OCC(Br)c1ccc([C](F)F)cc1 + [F],118.6
C-H,OCC(Br)c1c[c]c(C(F)(F)F)cc1 + [H],114.3
C-H,OCC(Br)c1[c]cc(C(F)(F)F)cc1 + [H],113.7
C-C,OCC(Br)c1cc[c]cc1 + F[C](F)F,110.3
O-H,[O]CC(Br)c1ccc(C(F)(F)F)cc1 + [H],107.3
C-C,OC[CH]Br + FC(F)(F)c1cc[c]cc1,103.2
C-O,[OH] + [CH2]C(Br)c1ccc(C(F)(F)F)cc1,93.5
C-H,OC[C](Br)c1ccc(C(F)(F)F)cc1 + [H],89.8
C-C,[CH2]O + FC(F)(F)c1ccc([CH]Br)cc1,76.2
C-Br,OC[CH]c1ccc(C(F)(F)F)cc1 + [Br],60.7

### CC(=O)NC(CC(F)F)OC(C)=O

bond,radicals formed,enthalpy of homolysis (kcal/mol)
C-F,CC(=O)NC(C[CH]F)OC(C)=O + [F],121.5
N-H,CC(=O)[N]C(CC(F)F)OC(C)=O + [H],108.9
C-H,CC(=O)NC([CH]C(F)F)OC(C)=O + [H],103.0
C-H,CC(=O)NC(C[C](F)F)OC(C)=O + [H],102.1
C-O,CC(=O)NC([O])CC(F)F + C[C]=O,100.2
C-H,[CH2]C(=O)NC(CC(F)F)OC(C)=O + [H],99.1
C-H,[CH2]C(=O)OC(CC(F)F)NC(C)=O + [H],98.7
C-N,CC([NH])=O + CC(=O)O[CH]CC(F)F,97.6
C-N,C[C]=O + CC(=O)OC([NH])CC(F)F,97.4
C-H,CC(=O)N[C](CC(F)F)OC(C)=O + [H],96.8
C-C,[CH2]C(NC(C)=O)OC(C)=O + F[CH]F,96.5
C-C,CC(=O)NC(CC(F)F)O[C]=O + [CH3],94.4
C-C,CC(=O)N[CH]OC(C)=O + [CH2]C(F)F,90.0
C-C,[CH3] + CC(=O)OC(CC(F)F)N[C]=O,89.7
C-O,CC(=O)N[CH]CC(F)F + CC([O])=O,84.6

### COC(O)(Cc1ccncc1)c1ccc(F)cc1

bond,radicals formed,enthalpy of homolysis (kcal/mol)
C-F,COC(O)(Cc1ccncc1)c1cc[c]cc1 + [F],126.7
C-H,COC(O)(Cc1ccncc1)c1c[c]c(F)cc1 + [H],115.2
C-H,COC(O)(Cc1ccncc1)c1[c]cc(F)cc1 + [H],113.2
C-H,COC(O)(Cc1[c]cncc1)c1ccc(F)cc1 + [H],113.0
C-H,COC(O)(Cc1c[c]ncc1)c1ccc(F)cc1 + [H],107.1
O-H,COC([O])(Cc1ccncc1)c1ccc(F)cc1 + [H],107.1
C-C,[CH2]C(O)(OC)c1ccc(F)cc1 + [c]1ccncc1,105.2
C-C,CO[C](O)Cc1ccncc1 + Fc1cc[c]cc1,102.7
C-H,[CH2]OC(O)(Cc1ccncc1)c1ccc(F)cc1 + [H],97.7
C-H,COC(O)([CH]c1ccncc1)c1ccc(F)cc1 + [H],91.9
C-O,CO[C](Cc1ccncc1)c1ccc(F)cc1 + [OH],91.8
C-O,[CH3] + [O]C(O)(Cc1ccncc1)c1ccc(F)cc1,85.0
C-O,C[O] + O[C](Cc1ccncc1)c1ccc(F)cc1,80.9
C-C,CO[C](O)c1ccc(F)cc1 + [CH2]c1ccncc1,70.5